**Calculated electron affinities of radicals (isolated molecules, 298.15 K, from a machine-learned potential, ±0.02 eV)**

| radical | anion | electron affinity (eV) |
| --- | --- | --- |
| CO[C]1CC(C)OC1=O | CO[C-]1CC(C)OC1=O | 1.300 |
| COCCC[CH]C(=O)O | COCCC[CH-]C(=O)O | 1.818 |
| [O]CC1CCN(F)C1 | [O-]CC1CCN(F)C1 | 2.306 |
| [CH2]C(=O)Nc1cnsn1 | [CH2-]C(=O)Nc1cnsn1 | 2.311 |
| CC(=O)[N]c1cnsn1 | CC(=O)[N-]c1cnsn1 | 3.223 |
| COCCCCC([O])=O | COCCCCC(=O)[O-] | 3.471 |